Heart of single atoms of P, P20, computed

Start (Å):
P (0.03, 1.86, 0.06); P (0.85, 3.48, -0.11); P (2.36, 4.25, 0.03); P (4.02, 4.27, -0.14); P (5.45, 3.08, 0.06); P (5.85, 1.43, 0.01); P (5.34, -0.24, 0.04); P (4.15, -1.77, 0.05); P (2.92, -2.81, 0.03); P (1.57, -4.12, 0.15); P (0.41, -5.48, -0.07); P (-1.54, -4.11, -0.05); P (-2.96, -2.92, -0.08); P (-4.34, -1.73, -0.01); P (-5.33, -0.28, -0.05); P (-5.83, 1.34, 0.05); P (-5.48, 3.02, -0.01); P (-4.02, 4.16, 0.04); P (-2.48, 4.19, -0.02); P (-0.76, 3.42, -0.02)

Relaxed: P20
Energy released: 1194 kcal/mol, ±2%

Relaxed positions (Å):
P -0.39 1.13 0.85
P 1.50 0.89 -0.34
P 2.38 2.90 0.26
P 3.40 4.19 -1.13
P 5.37 3.94 -0.54
P 5.85 2.25 0.65
P 3.90 1.58 0.90
P 2.82 -0.20 1.04
P -0.14 -2.56 1.04
P 1.23 -3.00 -0.46
P 0.25 -3.31 -2.31
P -1.81 -3.09 -2.10
P -1.90 -2.71 -0.06
P -3.74 -2.00 0.82
P -3.48 -0.01 0.33
P -5.14 1.16 0.63
P -4.42 3.15 1.10
P -2.54 3.79 0.70
P -1.24 2.57 -0.59
P -1.66 0.42 -0.82

Heated to 2200 K, 1.5 ps at each temperature: P10, P8 and P2

* * *

House of single atoms of B, B16

Start (Å):
B -3.17 0.03 0.06
B -1.72 0.08 -0.08
B -0.20 0.05 -0.02
B 1.29 0.15 0.05
B 2.79 -0.01 -0.04
B 3.21 1.10 -0.01
B 3.17 2.53 -0.04
B 3.15 4.04 0.04
B 2.15 5.07 0.08
B 1.20 6.25 -0.07
B 0.15 7.33 -0.06
B -0.85 6.59 0.02
B -1.97 5.43 -0.01
B -2.98 4.41 -0.07
B -3.27 2.97 -0.12
B -3.16 1.46 -0.05

Relaxed: B16
Energy released: 13.8 eV, ±2%